## Torsional energies, calculated (gas phase, the rest relaxed at each angle, atoms numbered as in the SMILES, hydrogens last, ±0.4 kJ/mol)

### CC(C)(C)c1ccccn1

C1-C2-C5-C6 angle (degrees): torsional energy (kJ/mol)
0: 0.0
60: 3.7
120: 0.0
180: 3.7
240: 0.0
300: 3.7

### FCc1ccc(F)cc1

F1-C2-C3-C4 angle (degrees): torsional energy (kJ/mol)
0: 1.7
60: 0.6
120: 0.6
180: 1.7
240: 0.6
300: 0.6

### O=C=C[N+](=O)[O-]

C2-C3-N4-O5 angle (degrees): torsional energy (kJ/mol)
0: 0.0
60: 25.9
120: 26.1
180: 0.0
240: 26.1
300: 25.9

### O=C=CCC1CCC1

C2-C3-C4-C5 angle (degrees): torsional energy (kJ/mol)
0: 0.1
60: 4.3
120: 0.1
180: 7.3
240: 0.1
300: 4.3

### CC#CCCN=O

C4-C5-N6-O7 angle (degrees): torsional energy (kJ/mol)
0: 0.7
60: 5.9
120: 0.0
180: 4.4
240: 0.0
300: 5.9